Geometry and vibrations of N#C[C@H]1C[C@H]1/C=C/c1ccc(N)cc1, C12H12N2 (calculated, gas phase, Å, at the energy minimum)

26
C12H12N2
H -0.6424 0.7823 -1.7323
H -0.3396 3.4309 2.4207
H -0.9167 -1.3573 -1.3644
H -0.7285 5.2892 -0.6352
H -0.4786 5.3834 1.0055
N 2.6599 -2.2323 -2.2312
C -0.3305 0.6917 0.3963
H 1.5681 -2.9303 1.0081
C -0.2340 1.4750 1.5482
C -0.1415 -0.7561 0.4966
H 0.8561 -4.7352 -1.3997
H -0.0174 0.9962 2.4947
C -0.6833 3.4915 0.3023
C -0.7725 2.7184 -0.8597
H -1.0976 -3.7419 -0.3407
C -0.4536 -1.6654 -0.4341
C -0.4125 2.8499 1.5104
C 0.9932 -3.7606 -0.9576
C -0.2144 -3.1182 -0.2851
H 0.2842 -1.1037 1.4324
H 0.7556 -4.5631 1.0956
N -0.9124 4.8666 0.2591
H -0.9708 3.2028 -1.8072
C -0.5958 1.3469 -0.8114
C 0.9046 -3.6460 0.5483
C 1.9204 -2.9147 -1.6593

Vibrational wavenumbers, cm⁻¹: 17, 38, 58, 105, 151, 170, 205, 237, 287, 300, 360, 379, 414, 429, 463, 515, 538, 578, 623, 624, 653, 730, 778, 799, 820, 825, 830, 856, 869, 896, 942, 952, 970, 990, 1032, 1042, 1081, 1093, 1096, 1126, 1147, 1154, 1199, 1216, 1238, 1305, 1314, 1331, 1353, 1360, 1382, 1414, 1472, 1496, 1559, 1628, 1656, 1674, 1704, 2291, 3144, 3151, 3159, 3160, 3167, 3172, 3184, 3194, 3198, 3254, 3568, 3672
Zero-point energy: 555 kJ/mol
Entropy at 298.15 K (vibrations below 60 cm^-1 counted as 60): 472.4 J/(mol K)
Rotational constants (GHz): 1.798, 0.289, 0.269